## Tautomeric equilibria (computed, gas phase, 298.15 K, from a machine-learned potential, ±0.013 eV)

| tautomer A | tautomer B | ΔH (A to B) (eV) | ΔG (A to B) (eV) |
| --- | --- | --- | --- |
| OC1=C(F)CC(Cl)O1 | O=C1OC(Cl)CC1F | -1.171 | -1.155 |
| CCC1=C(O)C1 | CCC1CC1=O | -0.924 | -0.897 |
| CCC1C=C1O | CCC1CC1=O | -0.970 | -0.960 |